Conformers, computed (gas phase, atoms numbered as in the SMILES, hydrogens last, machine-learned potential, ±0.004 eV):

CC(C)(C)[C@H](CN)C[SiH3]:

conformer: shape | ΔE (eV)
- 1: C1-C2-C5-C6 48°; C2-C5-C6-N7 166°; C5-C6-N7-H22 173°; C2-C5-C8-Si9 63° | 0.000
- 2: C1-C2-C5-C6 -40°; C2-C5-C6-N7 -69°; C5-C6-N7-H22 -162°; C2-C5-C8-Si9 -161° | 0.002
- 3: C1-C2-C5-C6 73°; C2-C5-C6-N7 90°; C5-C6-N7-H22 64°; C2-C5-C8-Si9 -153° | 0.018
- 4: C1-C2-C5-C6 39°; C2-C5-C6-N7 64°; C5-C6-N7-H22 163°; C2-C5-C8-Si9 66° | 0.126
- 5: C1-C2-C5-C6 54°; C2-C5-C6-N7 -78°; C5-C6-N7-H22 -74°; C2-C5-C8-Si9 55° | 0.161

CC(C)(C)[C@H](CN)Cc1ccc([N+](=O)[O-])cc1:

- 1: C1-C2-C5-C6 -157°; C2-C5-C6-N7 -69°; C5-C6-N7-H30 79°; C2-C5-C8-C9 -166°; C5-C8-C9-C10 75° | 0.000
- 2: C1-C2-C5-C6 173°; C2-C5-C6-N7 163°; C5-C6-N7-H30 169°; C2-C5-C8-C9 -92°; C5-C8-C9-C10 -58° | 0.017
- 3: C1-C2-C5-C6 -157°; C2-C5-C6-N7 -64°; C5-C6-N7-H30 174°; C2-C5-C8-C9 -167°; C5-C8-C9-C10 69° | 0.031
- 4: C1-C2-C5-C6 50°; C2-C5-C6-N7 171°; C5-C6-N7-H30 -62°; C2-C5-C8-C9 70°; C5-C8-C9-C10 -106° | 0.037

CC(C)(C)C[C@H](CN)C(F)F:

- 1: C1-C2-C5-C6 -66°; C2-C5-C6-C7 -103°; C5-C6-C7-N8 173°; C6-C7-N8-H26 168°; C5-C6-C9-F10 -62° | 0.000
- 2: C1-C2-C5-C6 -177°; C2-C5-C6-C7 -138°; C5-C6-C7-N8 66°; C6-C7-N8-H26 71°; C5-C6-C9-F10 71° | 0.040
- 3: C1-C2-C5-C6 175°; C2-C5-C6-C7 -99°; C5-C6-C7-N8 155°; C6-C7-N8-H26 66°; C5-C6-C9-F10 177° | 0.046
- 4: C1-C2-C5-C6 65°; C2-C5-C6-C7 -136°; C5-C6-C7-N8 69°; C6-C7-N8-H26 -59°; C5-C6-C9-F10 71° | 0.076
- 5: C1-C2-C5-C6 86°; C2-C5-C6-C7 -67°; C5-C6-C7-N8 179°; C6-C7-N8-H26 169°; C5-C6-C9-F10 -61° | 0.100

CC(C)(C)C[C@H](CN)CF:

- 1: C1-C2-C5-C6 -177°; C2-C5-C6-C7 -137°; C5-C6-C7-N8 65°; C6-C7-N8-H25 -175°; C5-C6-C9-F10 -172° | 0.000
- 2: C1-C2-C5-C6 176°; C2-C5-C6-C7 -102°; C5-C6-C7-N8 169°; C6-C7-N8-H25 167°; C5-C6-C9-F10 58° | 0.007
- 3: C1-C2-C5-C6 44°; C2-C5-C6-C7 -174°; C5-C6-C7-N8 169°; C6-C7-N8-H25 -75°; C5-C6-C9-F10 51° | 0.043
- 4: C1-C2-C5-C6 -176°; C2-C5-C6-C7 -136°; C5-C6-C7-N8 72°; C6-C7-N8-H25 179°; C5-C6-C9-F10 63° | 0.049
- 5: C1-C2-C5-C6 81°; C2-C5-C6-C7 -63°; C5-C6-C7-N8 -171°; C6-C7-N8-H25 -163°; C5-C6-C9-F10 70° | 0.059

CC(C)(C)C[C@H](CN)Oc1ccccc1:

- 1: C1-C2-C5-C6 -173°; C2-C5-C6-C7 -156°; C5-C6-C7-N8 -57°; C6-C7-N8-H30 -56°; C5-C6-O9-C10 -152° | 0.000
- 2: C1-C2-C5-C6 176°; C2-C5-C6-C7 -89°; C5-C6-C7-N8 179°; C6-C7-N8-H30 -65°; C5-C6-O9-C10 -77° | 0.020
- 3: C1-C2-C5-C6 70°; C2-C5-C6-C7 -156°; C5-C6-C7-N8 74°; C6-C7-N8-H30 -59°; C5-C6-O9-C10 -156° | 0.022
- 4: C1-C2-C5-C6 -175°; C2-C5-C6-C7 -160°; C5-C6-C7-N8 -173°; C6-C7-N8-H30 -62°; C5-C6-O9-C10 -135° | 0.026
- 5: C1-C2-C5-C6 175°; C2-C5-C6-C7 -104°; C5-C6-C7-N8 178°; C6-C7-N8-H30 -64°; C5-C6-O9-C10 -75° | 0.056

CC(C)(C)C[C@H](CN)c1ccc(C(F)(F)F)cc1:

- 1: C1-C2-C5-C6 170°; C2-C5-C6-C7 -168°; C5-C6-C7-N8 177°; C6-C7-N8-H33 60°; C5-C6-C9-C10 -124° | 0.000
- 2: C1-C2-C5-C6 -65°; C2-C5-C6-C7 -103°; C5-C6-C7-N8 172°; C6-C7-N8-H33 -176°; C5-C6-C9-C10 -130° | 0.024
- 3: C1-C2-C5-C6 -70°; C2-C5-C6-C7 -166°; C5-C6-C7-N8 65°; C6-C7-N8-H33 -170°; C5-C6-C9-C10 -127° | 0.031
- 4: C1-C2-C5-C6 171°; C2-C5-C6-C7 -167°; C5-C6-C7-N8 65°; C6-C7-N8-H33 57°; C5-C6-C9-C10 -129° | 0.042
- 5: C1-C2-C5-C6 170°; C2-C5-C6-C7 -168°; C5-C6-C7-N8 176°; C6-C7-N8-H33 -68°; C5-C6-C9-C10 -124° | 0.060